## Enthalpies of isomers, calculated (gas phase, 298.15 K)

### C7H6N2O (±0.2 kcal/mol)

isomer	enthalpy above the lowest of these (kcal/mol)
CC#C[C@@H]1NC(=O)[C@@H]1C#N	0.3
CC#C[C@@H]1NC(=O)[C@H]1C#N	0.0

### C8H12NO3P (±0.6 kcal/mol)

isomer	enthalpy above the lowest of these (kcal/mol)
C[C@@H](OC(=O)c1ccno1)P(C)C	82.7
CP(C)[C@@H](Nc1ccco1)C(=O)O	58.5
CP(C)CC(=O)OC(=O)CCC#N	44.8
COP(OC)OCc1ccncc1	34.8
COP(=O)(OC)c1ncccc1C	3.3
COP(=O)(Cc1ccncc1)OC	0.0

### C13H11N3O2 (±0.8 kcal/mol)

isomer	enthalpy above the lowest of these (kcal/mol)
O=[N+]([O-])Cc1ccc(/C=C/c2cccnc2)nc1	65.3
O=C(Oc1cnc2c(c1)CCC2)c1cnccn1	0.0

### C6H10O3Si (±0.2 kcal/mol)

isomer	enthalpy above the lowest of these (kcal/mol)
CC(=O)C(=O)/C=C\[C@@H](O)[SiH3]	1.2
CC(=O)C(=O)/C=C/[C@@H](O)[SiH3]	0.0